Electron affinities of radicals, calculated (isolated molecules, 298.15 K, machine-learned potential, ±0.6 kcal/mol)

radical	anion	electron affinity (kcal/mol)
CCOC(N[NH])Oc1c(C(=O)O)nsc1Br	CCOC(N[NH-])Oc1c(C(=O)O)nsc1Br	28.5
[CH2]C(=O)c1cc(C(F)(F)F)ccn1	[CH2-]C(=O)c1cc(C(F)(F)F)ccn1	53.8
CCOC(NN)Oc1c(C([O])=O)nsc1Br	CCOC(NN)Oc1c(C(=O)[O-])nsc1Br	97.5